Bonds broken and formed (computed, isolated molecules, 298.15 K, bond dissociation enthalpies in kJ/mol, ±2 kJ/mol)

C=CC=CC=CCC + OO (hydrogen peroxide) -> C=CC=C(O)C=CCC + O (water); broken C-H in C=CC=CC=CCC 435, O-O in OO (hydrogen peroxide) 210; formed C-O in C=CC=C(O)C=CCC 431, H-O in O (water) 496; ΔH 645 - 927 = -282 kJ/mol

C=CC=CC=CCOC + OO (hydrogen peroxide) -> C=CO (vinyl alcohol) + COCC=CC=CO; broken C-C in C=CC=CC=CCOC 492, O-O in OO (hydrogen peroxide) 210; formed C-O in C=CO (vinyl alcohol) 459, C-O in COCC=CC=CO 461; ΔH 702 - 920 = -218 kJ/mol